## Conformers, computed (gas phase, atoms numbered as in the SMILES, hydrogens last, machine-learned potential, ±0.1 kcal/mol)

### CC(=O)O[C@H]1C=C1c1ccc(C)cc1

| conformer | shape | ΔE (kcal/mol) |
| --- | --- | --- |
| 1 | C1-C2-O4-C5 -178°; C2-O4-C5-C6 -153°; C6-C7-C8-C9 0° | 0.00 |
| 2 | C1-C2-O4-C5 -180°; C2-O4-C5-C6 -154°; C6-C7-C8-C9 180° | 0.01 |
| 3 | C1-C2-O4-C5 -180°; C2-O4-C5-C6 89°; C6-C7-C8-C9 176° | 1.45 |
| 4 | C1-C2-O4-C5 179°; C2-O4-C5-C6 82°; C6-C7-C8-C9 176° | 1.50 |
| 5 | C1-C2-O4-C5 -1°; C2-O4-C5-C6 88°; C6-C7-C8-C9 174° | 6.98 |

### CC(C)(C)C1=C[C@H]1C1CC1

| conformer | shape | ΔE (kcal/mol) |
| --- | --- | --- |
| 1 | C1-C2-C5-C6 121°; C6-C7-C8-C9 -115° | 0.00 |
| 2 | C1-C2-C5-C6 -118°; C6-C7-C8-C9 55° | 0.40 |

### CC(C)(C)[C@H]1C=C1[C@@H]1CO1

| conformer | shape | ΔE (kcal/mol) |
| --- | --- | --- |
| 1 | C1-C2-C5-C6 -32°; C6-C7-C8-C9 -152° | 0.00 |
| 2 | C1-C2-C5-C6 90°; C6-C7-C8-C9 65° | 1.56 |
| 3 | C1-C2-C5-C6 -32°; C6-C7-C8-C9 -40° | 3.21 |

### CC(C)(C)[C@H]1C=C1C=O

| conformer | shape | ΔE (kcal/mol) |
| --- | --- | --- |
| 1 | C1-C2-C5-C6 -152°; C6-C7-C8-O9 170° | 0.00 |
| 2 | C1-C2-C5-C6 88°; C6-C7-C8-O9 1° | 1.77 |